**Enthalpies of homolysis, computed (isolated molecules, 298.15 K, ±2 kJ/mol)**

C=CCC(C)(C)C(C)=O

bond: radicals formed, enthalpy of homolysis (kJ/mol)
- C-H: [CH]=CCC(C)(C)C(C)=O + hydrogen atom ([H]), 465
- C-H: C=[C]CC(C)(C)C(C)=O + hydrogen atom ([H]), 451
- C-H: [CH2]C(C)(CC=C)C(C)=O + hydrogen atom ([H]), 424
- C-C: vinyl radical ([CH]=C) + [CH2]C(C)(C)C(C)=O, 420
- C-H: [CH2]C(=O)C(C)(C)CC=C + hydrogen atom ([H]), 406
- C-H: C=C[CH]C(C)(C)C(C)=O + hydrogen atom ([H]), 360
- C-C: C=CCC(C)(C)[C]=O + methyl radical ([CH3]), 348
- C-C: C=CC[C](C)C + acetyl radical (C[C]=O), 335
- C-C: C=CC[C](C)C(C)=O + methyl radical ([CH3]), 326
- C-C: allyl radical ([CH2]C=C) + C[C](C)C(C)=O, 263

C=CCC(C)(C)C(N)=O

- N-H: C=CCC(C)(C)C([NH])=O + hydrogen atom ([H]), 466
- C-H: [CH]=CCC(C)(C)C(N)=O + hydrogen atom ([H]), 465
- C-H: C=[C]CC(C)(C)C(N)=O + hydrogen atom ([H]), 452
- C-H: [CH2]C(C)(CC=C)C(N)=O + hydrogen atom ([H]), 422
- C-C: vinyl radical ([CH]=C) + [CH2]C(C)(C)C(N)=O, 420
- C-N: C=CCC(C)(C)[C]=O + amino radical ([NH2]), 409
- C-H: C=C[CH]C(C)(C)C(N)=O + hydrogen atom ([H]), 361
- C-C: C=CC[C](C)C + N[C]=O, 353
- C-C: C=CC[C](C)C(N)=O + methyl radical ([CH3]), 340
- C-C: allyl radical ([CH2]C=C) + C[C](C)C(N)=O, 278

C=CCC(C)(C)CN

- C-H: [CH]=CCC(C)(C)CN + hydrogen atom ([H]), 465
- C-H: C=[C]CC(C)(C)CN + hydrogen atom ([H]), 448
- C-H: [CH2]C(C)(CN)CC=C + hydrogen atom ([H]), 428
- C-C: vinyl radical ([CH]=C) + [CH2]C(C)(C)CN, 422
- N-H: C=CCC(C)(C)C[NH] + hydrogen atom ([H]), 416
- C-H: C=CCC(C)(C)[CH]N + hydrogen atom ([H]), 389
- C-H: C=C[CH]C(C)(C)CN + hydrogen atom ([H]), 368
- C-C: C=CC[C](C)CN + methyl radical ([CH3]), 368
- C-N: [CH2]C(C)(C)CC=C + amino radical ([NH2]), 361
- C-C: C=CC[C](C)C + [CH2]N, 335
- C-C: allyl radical ([CH2]C=C) + C[C](C)CN, 305

C=CCC(C)(C)Cl

- C-H: [CH]=CCC(C)(C)Cl + hydrogen atom ([H]), 464
- C-H: C=[C]CC(C)(C)Cl + hydrogen atom ([H]), 452
- C-H: [CH2]C(C)(Cl)CC=C + hydrogen atom ([H]), 425
- C-C: vinyl radical ([CH]=C) + [CH2]C(C)(C)Cl, 419
- C-H: C=C[CH]C(C)(C)Cl + hydrogen atom ([H]), 372
- C-C: C=CC[C](C)Cl + methyl radical ([CH3]), 368
- C-Cl: C=CC[C](C)C + chlorine atom ([Cl]), 358
- C-C: allyl radical ([CH2]C=C) + C[C](C)Cl, 304